Calculated reaction enthalpies from bond strengths (gas phase, 298.15 K, bond dissociation enthalpies in kJ/mol, machine-learned potential, ±1.8 kJ/mol)

CSC1CC1CF + [H][H] (hydrogen) -> CSC1CC1C + F (hydrogen fluoride): ΔH -86 kJ/mol
  broken: C-F in CSC1CC1CF 460, H-H in [H][H] (hydrogen) 435
  formed: C-H in CSC1CC1C 411, F-H in F (hydrogen fluoride) 570